Computed conformers (isolated molecules, atoms numbered as in the SMILES, hydrogens last, ±0.1 kcal/mol):

**C[C@@]1(OC(F)(F)F)C[C@H]2C[C@H]21**

conformer  shape                               relative energy (kcal/mol)
1          C1-C2-O3-C4 -52°; C2-O3-C4-F5 80°   0.00
2          C1-C2-O3-C4 51°; C2-O3-C4-F5 162°   0.09
3          C1-C2-O3-C4 -90°; C2-O3-C4-F5 159°  0.48
4          C1-C2-O3-C4 86°; C2-O3-C4-F5 91°    1.11
5          C1-C2-O3-C4 160°; C2-O3-C4-F5 -77°  2.18

**C[C@@]1(OC(F)(F)F)CCNC1**

conformer  shape                               relative energy (kcal/mol)
1          C1-C2-O3-C4 87°; C2-O3-C4-F5 -164°  0.00
2          C1-C2-O3-C4 43°; C2-O3-C4-F5 -77°   0.26
3          C1-C2-O3-C4 52°; C2-O3-C4-F5 44°    1.46
4          C1-C2-O3-C4 165°; C2-O3-C4-F5 -82°  1.84
5          C1-C2-O3-C4 83°; C2-O3-C4-F5 78°    2.38

**C[C@@]1(OC(F)(F)F)OC[C@@]2(C#N)CC[C@@H]21**

conformer  shape                                relative energy (kcal/mol)
1          C1-C2-O3-C4 48°; C2-O3-C4-F5 43°     0.00
2          C1-C2-O3-C4 -51°; C2-O3-C4-F5 -162°  0.37

**C[C@@]1(OC(F)(F)F)OC[C@@]2(C#N)CC[C@H]21**

conformer  shape                               relative energy (kcal/mol)
1          C1-C2-O3-C4 47°; C2-O3-C4-F5 44°    0.00
2          C1-C2-O3-C4 70°; C2-O3-C4-F5 -173°  0.31
3          C1-C2-O3-C4 -43°; C2-O3-C4-F5 -46°  1.02
4          C1-C2-O3-C4 165°; C2-O3-C4-F5 51°   2.89
5          C1-C2-O3-C4 158°; C2-O3-C4-F5 44°   6.19

**C[C@@]1(OC(F)(F)F)OC[C@]2(C#N)CC[C@@H]21**

conformer  shape                                relative energy (kcal/mol)
1          C1-C2-O3-C4 46°; C2-O3-C4-F5 45°     0.00
2          C1-C2-O3-C4 81°; C2-O3-C4-F5 -45°    0.09
3          C1-C2-O3-C4 45°; C2-O3-C4-F5 -78°    0.75
4          C1-C2-O3-C4 -53°; C2-O3-C4-F5 -163°  1.22

**C[C@@]1(OC(F)(F)F)OCCS1**

conformer  shape                               relative energy (kcal/mol)
1          C1-C2-O3-C4 45°; C2-O3-C4-F5 44°    0.00
2          C1-C2-O3-C4 -88°; C2-O3-C4-F5 34°   0.45
3          C1-C2-O3-C4 90°; C2-O3-C4-F5 -167°  0.50
4          C1-C2-O3-C4 160°; C2-O3-C4-F5 42°   1.29
5          C1-C2-O3-C4 -42°; C2-O3-C4-F5 78°   1.85